Calculated positions (Å), displacements from the relaxed shape (Å), forces (eV/Å, ±0.009) and work on the way back, half of force times distance (eV), distorted molecules. Atoms in the order of the SMILES, hydrogens last

C#CCC/C(C#N)=N\O

Positions:
C1 2.942 -0.322 -1.367
C2 2.086 -0.180 -0.668
C3 0.880 -0.125 0.232
C4 -0.309 0.259 -0.678
C5 -1.295 0.544 0.417
C6 -1.598 1.710 1.068
N7 -1.703 2.693 1.552
N8 -2.073 -0.506 0.925
O9 -1.825 -1.598 0.199
H10 3.814 -0.392 -2.032
H11 0.843 -1.179 0.745
H12 1.178 0.545 1.074
H13 -0.021 1.271 -0.956
H14 -0.453 -0.336 -1.130
H15 -2.436 -2.254 0.646

Displacements:
C1 -0.114 0.018 0.078
C2 -0.058 0.086 -0.005
C3 -0.133 0.029 -0.022
C4 -0.055 -0.051 -0.197
C5 0.103 0.084 -0.061
C6 0.066 -0.046 0.027
N7 0.101 -0.137 0.102
N8 0.095 -0.028 0.027
O9 -0.006 0.094 -0.130
H10 -0.055 0.017 0.093
H11 0.019 -0.060 0.020
H12 -0.081 -0.008 0.027
H13 0.046 0.007 0.011
H14 0.070 0.085 0.111
H15 0.035 0.037 -0.055

Forces:
C1 10.513 -1.302 -8.425
C2 -9.936 1.003 8.279
C3 3.286 -1.984 0.206
C4 6.604 25.612 22.314
C5 -3.967 -6.385 0.314
C6 1.344 -4.857 -2.873
N7 -1.021 7.258 3.633
N8 2.160 4.732 -0.985
O9 -1.155 -2.782 0.424
H10 -1.129 0.022 0.803
H11 -0.545 1.853 -1.135
H12 -0.913 -0.043 -0.785
H13 -0.104 -0.514 -1.478
H14 -6.355 -23.464 -19.250
H15 1.220 0.851 -1.042

Work:
C1 0.940
C2 -0.311
C3 0.250
C4 3.033
C5 0.482
C6 -0.117
N7 0.363
N8 -0.023
O9 0.155
H10 -0.069
H11 0.072
H12 -0.027
H13 0.012
H14 2.288
H15 -0.066

Sum of the work: 6.983 eV. Energy above the relaxed shape: 5.686 eV

C=C[C@H](N/C=C\NC(C)=O)[N+](=O)[O-]

Positions:
C1 -0.978 0.976 2.804
C2 -1.761 1.036 1.667
C3 -1.245 1.089 0.342
N4 0.229 1.372 0.222
C5 0.775 1.226 -1.079
C6 1.177 0.145 -1.549
N7 1.097 -1.028 -0.730
C8 1.469 -2.316 -1.378
C9 1.545 -3.489 -0.366
O10 1.804 -2.453 -2.488
N11 -2.000 2.165 -0.324
O12 -1.482 3.298 -0.448
O13 -3.198 2.015 -0.729
H14 0.119 0.887 2.745
H15 -1.445 0.920 3.713
H16 -2.800 1.071 1.729
H17 -1.452 0.208 -0.294
H18 0.426 2.203 0.613
H19 0.838 2.254 -1.708
H20 1.549 -0.033 -2.602
H21 0.830 -0.976 0.165
H22 0.942 -4.256 -0.812
H23 1.059 -3.191 0.528
H24 2.439 -3.751 -0.164

Displacements:
C1 -0.004 -0.017 0.013
C2 -0.024 -0.027 -0.038
C3 -0.053 -0.050 0.032
N4 0.026 0.004 -0.014
C5 0.022 -0.068 0.002
C6 0.018 0.026 0.019
N7 -0.021 0.022 0.088
C8 -0.021 -0.047 -0.048
C9 0.074 -0.079 -0.020
O10 -0.008 -0.042 0.004
N11 0.007 -0.094 0.067
O12 -0.012 -0.044 0.089
O13 -0.055 0.044 -0.008
H14 0.015 -0.094 0.020
H15 -0.023 -0.016 -0.059
H16 0.016 0.011 -0.048
H17 0.012 -0.051 -0.023
H18 -0.011 -0.036 -0.080
H19 0.030 0.061 -0.028
H20 0.017 -0.033 -0.030
H21 -0.066 -0.015 0.006
H22 0.010 -0.015 -0.020
H23 0.046 -0.046 -0.076
H24 -0.058 -0.021 0.007

Forces:
C1 0.137 -0.151 -4.066
C2 2.394 -0.447 4.119
C3 3.231 -0.380 -2.787
N4 -2.633 -4.452 -0.819
C5 -1.798 8.936 0.312
C6 1.753 -6.635 -2.152
N7 2.199 -2.155 -7.216
C8 -0.304 1.198 5.475
C9 -6.636 3.012 -2.232
O10 0.396 0.448 -2.975
N11 -3.109 4.164 -2.532
O12 0.190 -1.830 0.580
O13 2.513 -1.131 1.227
H14 -0.776 0.193 -0.012
H15 -0.942 -0.027 2.125
H16 -1.593 0.024 0.298
H17 -0.004 0.216 0.497
H18 0.724 3.517 1.552
H19 -0.122 -2.601 1.344
H20 -0.446 0.266 1.613
H21 -1.037 0.191 3.791
H22 0.070 -0.682 -0.103
H23 -0.458 0.184 1.008
H24 6.252 -1.860 0.952

Work:
C1 0.025
C2 0.101
C3 0.121
N4 0.037
C5 0.323
C6 0.091
N7 0.364
C8 0.156
C9 0.342
O10 0.017
N11 0.291
O12 -0.065
O13 0.099
H14 0.015
H15 0.052
H16 0.020
H17 0.011
H18 0.129
H19 0.100
H20 0.032
H21 -0.044
H22 -0.006
H23 0.053
H24 0.158

Sum of the work: 2.424 eV. Energy above the relaxed shape: 2.378 eV

C=C[C@H](S/C=C\C1CC1)B(O)O

Positions:
C1 -1.277 -2.440 -1.841
C2 -0.195 -2.060 -1.159
C3 -0.096 -2.063 0.332
S4 0.541 -0.493 0.979
C5 -0.841 0.550 0.691
C6 -0.744 1.844 0.366
C7 0.499 2.586 0.122
C8 0.460 3.765 -0.820
C9 0.697 4.023 0.678
B10 0.785 -3.272 0.907
O11 0.911 -4.427 0.207
O12 1.381 -3.217 2.122
H13 -2.183 -2.743 -1.332
H14 -1.286 -2.447 -2.920
H15 0.695 -1.745 -1.692
H16 -1.097 -2.204 0.759
H17 -1.809 0.090 0.845
H18 -1.669 2.407 0.281
H19 1.404 1.996 0.121
H20 1.317 3.919 -1.458
H21 -0.493 4.002 -1.269
H22 1.585 4.308 1.016
H23 -0.225 4.392 1.193
H24 0.466 -4.379 -0.642
H25 1.255 -2.366 2.548

Displacements:
C1 0.000 0.000 0.000
C2 0.000 0.000 0.000
C3 0.000 0.000 0.000
S4 0.000 0.000 0.000
C5 0.000 0.000 0.000
C6 0.000 0.000 0.000
C7 0.000 0.000 0.000
C8 0.000 0.000 0.000
C9 0.077 0.025 0.029
B10 0.000 0.000 0.000
O11 0.000 0.000 0.000
O12 0.000 0.000 0.000
H13 0.000 0.000 0.000
H14 0.000 0.000 0.000
H15 0.000 0.000 0.000
H16 0.000 0.000 0.000
H17 0.000 0.000 0.000
H18 0.000 0.000 0.000
H19 0.000 0.000 0.000
H20 0.000 0.000 0.000
H21 0.000 0.000 0.000
H22 0.000 0.000 0.000
H23 0.000 0.000 0.000
H24 0.000 0.000 0.000
H25 0.000 0.000 0.000

Forces:
C1 0.013 0.007 0.041
C2 -0.019 -0.004 -0.007
C3 -0.012 0.001 -0.020
S4 0.002 0.014 0.010
C5 0.028 -0.008 -0.006
C6 -0.004 0.159 0.176
C7 0.578 0.734 0.148
C8 0.689 0.024 0.854
C9 -5.875 -1.749 -2.058
B10 0.010 -0.018 0.010
O11 0.002 0.018 0.011
O12 0.005 -0.023 -0.016
H13 -0.004 0.000 -0.001
H14 0.000 -0.003 -0.024
H15 0.012 0.000 -0.008
H16 -0.011 -0.004 0.005
H17 -0.003 -0.001 -0.018
H18 0.003 -0.005 -0.004
H19 -0.024 -0.091 -0.114
H20 -0.043 -0.103 -0.102
H21 -0.029 0.158 0.156
H22 3.473 1.057 1.243
H23 1.216 -0.179 -0.280
H24 -0.001 -0.004 -0.008
H25 -0.003 0.020 0.013

Work:
C1 0.000
C2 0.000
C3 0.000
S4 0.000
C5 0.000
C6 0.000
C7 0.000
C8 0.000
C9 0.278
B10 0.000
O11 0.000
O12 0.000
H13 0.000
H14 0.000
H15 0.000
H16 0.000
H17 0.000
H18 0.000
H19 0.000
H20 0.000
H21 0.000
H22 0.000
H23 0.000
H24 0.000
H25 0.000

Sum of the work: 0.278 eV. Energy above the relaxed shape: 0.266 eV

CC(=O)C/C=N\C(=O)CN

Positions:
C1 1.136 2.337 -0.204
C2 -0.023 1.421 0.085
O3 -0.305 1.094 1.157
C4 -0.817 1.241 -1.114
C5 -1.542 -0.165 -1.081
N6 -0.934 -1.339 -0.655
C7 0.366 -1.472 -0.345
O8 1.282 -0.971 -0.806
C9 0.541 -2.052 1.157
N10 -0.620 -2.008 1.970
H11 1.017 3.130 -0.873
H12 1.882 1.612 -0.668
H13 1.657 2.541 0.770
H14 -0.250 1.247 -1.895
H15 -1.561 1.928 -1.134
H16 -2.493 -0.338 -1.525
H17 1.485 -1.532 1.672
H18 0.912 -3.033 0.805
H19 -1.373 -2.394 1.574
H20 -0.849 -0.984 1.971

Displacements:
C1 -0.121 0.051 -0.028
C2 -0.078 -0.006 0.014
O3 -0.080 0.102 -0.009
C4 0.003 0.110 0.023
C5 -0.073 0.065 0.074
N6 0.018 -0.014 0.123
C7 -0.014 -0.103 -0.024
O8 -0.019 0.009 0.200
C9 -0.026 -0.011 0.133
N10 -0.064 0.001 0.033
H11 0.019 -0.020 -0.086
H12 -0.095 -0.074 0.069
H13 -0.037 -0.061 0.005
H14 -0.014 0.001 0.157
H15 0.037 0.030 0.024
H16 -0.024 -0.057 0.051
H17 0.048 0.043 0.189
H18 0.073 0.046 -0.011
H19 -0.023 0.087 0.046
H20 -0.017 0.064 -0.121

Forces:
C1 2.964 -3.072 2.111
C2 1.932 3.994 -3.199
O3 -1.235 -2.141 4.591
C4 -3.597 -5.430 3.586
C5 4.263 -3.494 1.351
N6 -4.692 3.692 -3.436
C7 -3.140 -0.397 7.724
O8 5.575 2.563 -4.696
C9 2.454 -0.255 -2.007
N10 2.819 3.600 2.194
H11 -0.483 1.254 -0.749
H12 -0.728 0.836 0.067
H13 -0.732 0.542 -0.952
H14 3.267 0.285 -4.939
H15 -2.068 2.423 -0.200
H16 -0.812 0.231 0.054
H17 -2.274 -0.888 -1.330
H18 -0.346 -0.323 1.285
H19 -3.245 -2.208 -1.971
H20 0.080 -1.211 0.516

Work:
C1 0.287
C2 0.110
O3 0.080
C4 0.263
C5 0.219
N6 0.279
C7 0.050
O8 0.511
C9 0.164
N10 0.052
H11 -0.015
H12 -0.006
H13 0.005
H14 0.410
H15 0.004
H16 -0.005
H17 0.199
H18 0.027
H19 0.104
H20 0.071

Sum of the work: 2.812 eV. Energy above the relaxed shape: 2.913 eV

C=CC[C@H](O)/C=C\[S@](C)=O

Positions:
C1 0.123 1.356 -3.208
C2 0.741 0.026 -2.962
C3 0.290 -0.685 -1.673
C4 -0.652 -0.076 -0.346
O5 -0.140 1.026 -0.016
C6 -1.011 -1.165 0.517
C7 -0.583 -1.367 1.795
S8 0.833 -0.541 2.433
C9 0.118 0.711 3.168
O10 1.945 0.032 1.544
H11 0.545 1.841 -3.926
H12 -0.488 1.789 -2.472
H13 1.153 -0.369 -3.706
H14 -0.044 -1.613 -1.664
H15 1.245 -0.954 -0.979
H16 -1.500 0.114 -1.161
H17 0.896 0.744 0.243
H18 -1.879 -1.549 0.149
H19 -1.130 -2.069 2.295
H20 -0.484 1.454 2.489
H21 -0.797 0.404 3.915
H22 0.812 1.069 3.638

Displacements:
C1 -0.035 0.063 -0.108
C2 0.143 -0.040 -0.136
C3 -0.038 0.037 -0.095
C4 -0.029 -0.016 0.233
O5 -0.045 -0.091 -0.001
C6 0.055 -0.087 0.075
C7 -0.013 -0.019 0.142
S8 -0.046 0.134 -0.002
C9 0.040 -0.006 -0.074
O10 0.144 0.132 0.133
H11 0.140 0.075 0.113
H12 -0.060 -0.071 -0.081
H13 -0.062 0.072 -0.145
H14 0.040 0.082 0.199
H15 -0.022 -0.020 0.080
H16 0.023 -0.135 -0.045
H17 0.127 -0.138 -0.126
H18 0.024 0.147 0.021
H19 -0.118 0.061 0.037
H20 -0.130 0.103 0.018
H21 -0.109 0.069 0.000
H22 -0.036 -0.172 -0.166

Forces:
C1 1.435 -7.984 4.447
C2 -8.258 7.920 6.902
C3 4.259 1.920 3.457
C4 -2.099 -2.889 -9.278
O5 6.001 3.934 3.901
C6 1.395 1.467 2.570
C7 0.471 1.978 -4.593
S8 3.207 -4.366 -0.378
C9 -12.695 0.531 -2.432
O10 -2.077 -0.476 -0.367
H11 1.807 3.208 -4.581
H12 -0.523 0.579 0.679
H13 3.982 -3.634 -5.526
H14 -1.793 -4.467 -1.488
H15 -1.184 0.906 -1.643
H16 0.410 -0.123 2.321
H17 -2.964 1.562 -0.296
H18 -2.094 -2.124 -0.532
H19 -0.544 -1.757 2.119
H20 1.677 -1.200 0.844
H21 2.526 0.153 -1.569
H22 7.062 4.863 5.441

Work:
C1 0.517
C2 1.218
C3 0.210
C4 1.027
O5 0.316
C6 -0.071
C7 0.348
S8 0.366
C9 0.166
O10 0.205
H11 0.012
H12 0.032
H13 -0.146
H14 0.367
H15 0.062
H16 0.039
H17 0.277
H18 0.187
H19 -0.018
H20 0.163
H21 0.132
H22 0.997

Sum of the work: 6.407 eV. Energy above the relaxed shape: 6.577 eV